**Calculated enthalpies of isomers (gas phase, 298.15 K)**

C15H28ClFN2O3 (±1.3 kJ/mol):

| isomer | relative enthalpy (kJ/mol) |
| --- | --- |
| C[C@@H](N1CCCCC[C@@H](NO)[C@H]1Cl)[C@]1(C)OCCCO[C@H]1F | 22.3 |
| C[C@@H](N1CCCCC[C@@H](NO)[C@H]1Cl)[C@@]1(C)OCCCO[C@@H]1F | 3.9 |
| C[C@@H](N1CCCCC[C@H](NO)[C@@H]1Cl)[C@@]1(C)OCCCO[C@@H]1F | 4.9 |
| C[C@@H](N1CCCCC[C@@H](NO)[C@@H]1Cl)[C@@]1(C)OCCCO[C@@H]1F | 0.0 |

C6H6BrNO (±0.8 kJ/mol):

| isomer | relative enthalpy (kJ/mol) |
| --- | --- |
| Br/C=N\Cc1ccco1 | 0.0 |
| Br/C=N/Cc1ccco1 | 13.3 |

C17H28N2O2 (±4 kJ/mol):

| isomer | relative enthalpy (kJ/mol) |
| --- | --- |
| C=C(C(=O)OC)[C@@H]1CN[C@H]2C[C@@H]3CCCCC[C@@H]3N[C@@H]2C1 | 23.9 |
| CCCCO[C@@H]1CC[C@@H](OCc2ccccc2)C[C@@H]1NN | 145.7 |
| CC(=O)C1(C(=O)N[C@@]23CCCC[C@H]2CCN[C@H](C)C3)CC1 | 0.0 |
| CCOc1cnoc1C[C@@H]1CNC[C@H]2C[C@@H](C)CCC[C@@H]12 | 185.1 |
| O=C(O[C@@H]1CCC[C@@H]2C[C@@H]3CCCN[C@H]3N[C@H]21)C1CCC1 | 8.9 |